One bond to hydrogen stretched or pressed: computed positions (Å) and forces (kcal/mol/Å, ±0.2); atoms in the order of the SMILES, hydrogens last

molecule          bond    relaxed length (Å)  length (Å)  force on H, away from its neighbour (kcal/mol/Å)  energy above the relaxed shape (kcal/mol)
O=CC[C@H](CF)N=O  C5–H13  1.089               1.196       -61.0                                             3.6

**O=CC[C@H](CF)N=O**

O1: at (0.468, -2.010, 1.164); force (0.1, 0.0, -0.1)
C2: at (-0.276, -1.132, 1.530); force (-0.6, -0.1, 1.1)
C3: at (-0.746, -0.002, 0.660); force (0.7, 0.5, -0.2)
C4: at (-0.108, -0.017, -0.710); force (1.2, 1.1, -2.1)
C5: at (1.345, 0.404, -0.718); force (18.8, 5.4, -50.7)
F6: at (1.462, 1.656, -0.131); force (0.0, -2.6, -2.1)
N7: at (-0.797, 0.840, -1.730); force (-1.5, 0.2, 0.0)
O8: at (-1.812, 1.360, -1.346); force (0.7, -0.2, -0.1)
H9: at (-0.669, -1.126, 2.561); force (0.3, -0.1, -0.6)
H10: at (-0.552, 0.941, 1.174); force (-0.1, -0.1, 0.0)
H11: at (-1.833, -0.071, 0.579); force (0.0, -0.1, -0.1)
H12: at (-0.143, -1.019, -1.148); force (0.2, -0.1, 0.0)
H13: at (1.750, 0.484, -1.841); force (-20.9, -4.4, 57.1)
H14: at (1.946, -0.299, -0.146); force (1.0, 0.5, -2.0)